Conformers (calculated, isolated molecules, atoms numbered as in the SMILES, hydrogens last, ±0.004 eV)

**N#C[C@H]1C[C@@H]2NC[C@H](C(=O)O)[C@H]2CC[C@@H]1CCCc1ccc[nH]1**

conformer: shape, relative energy (eV)
- 1: C7-C8-C9-O10 -115°; C8-C9-O11-H32 -179°; C14-C15-C16-C17 166°; C15-C16-C17-C18 -82°; C16-C17-C18-C19 54°, 0.000
- 2: C7-C8-C9-O10 -86°; C8-C9-O11-H32 -177°; C14-C15-C16-C17 172°; C15-C16-C17-C18 96°; C16-C17-C18-C19 -175°; hydrogen bond N23-H···N1 2.18 Å, 0.108
- 3: C7-C8-C9-O10 -105°; C8-C9-O11-H32 -179°; C14-C15-C16-C17 161°; C15-C16-C17-C18 -50°; C16-C17-C18-C19 81°, 0.128
- 4: C7-C8-C9-O10 0°; C8-C9-O11-H32 179°; C14-C15-C16-C17 176°; C15-C16-C17-C18 -173°; C16-C17-C18-C19 60°, 0.138
- 5: C7-C8-C9-O10 -87°; C8-C9-O11-H32 -177°; C14-C15-C16-C17 175°; C15-C16-C17-C18 -179°; C16-C17-C18-C19 -64°, 0.144

**N#C[C@H]1C[C@@H]2NC[C@H](C(=O)O)[C@@H]2CC[C@H]1CCCc1ccc[nH]1**

- 1: C7-C8-C9-O10 142°; C8-C9-O11-H32 2°; C14-C15-C16-C17 -178°; C15-C16-C17-C18 173°; C16-C17-C18-C19 177°; hydrogen bond O11-H···N6 1.80 Å, 0.000
- 2: C7-C8-C9-O10 -15°; C8-C9-O11-H32 179°; C14-C15-C16-C17 -176°; C15-C16-C17-C18 73°; C16-C17-C18-C19 -63°, 0.102
- 3: C7-C8-C9-O10 -6°; C8-C9-O11-H32 180°; C14-C15-C16-C17 48°; C15-C16-C17-C18 156°; C16-C17-C18-C19 -62°, 0.104
- 4: C7-C8-C9-O10 -9°; C8-C9-O11-H32 179°; C14-C15-C16-C17 -63°; C15-C16-C17-C18 -172°; C16-C17-C18-C19 62°, 0.145
- 5: C7-C8-C9-O10 163°; C8-C9-O11-H32 -179°; C14-C15-C16-C17 -62°; C15-C16-C17-C18 -57°; C16-C17-C18-C19 -51°, 0.160

**CC(C)(C)/C=C\OCB(O)O**

- 1: C1-C2-C5-C6 -179°; C5-C6-O7-C8 174°; C6-O7-C8-B9 178°; O7-C8-B9-O10 179°; C8-B9-O10-H25 180°, 0.000
- 2: C1-C2-C5-C6 62°; C5-C6-O7-C8 176°; C6-O7-C8-B9 -179°; O7-C8-B9-O10 0°; C8-B9-O10-H25 0°, 0.118
- 3: C1-C2-C5-C6 -60°; C5-C6-O7-C8 -180°; C6-O7-C8-B9 -178°; O7-C8-B9-O10 4°; C8-B9-O10-H25 179°, 0.278
- 4: C1-C2-C5-C6 179°; C5-C6-O7-C8 -164°; C6-O7-C8-B9 79°; O7-C8-B9-O10 100°; C8-B9-O10-H25 -177°, 0.372

**COC(=O)[C@H]1CCS[C@H]1OC(F)(F)F**

- 1: C1-O2-C3-O4 -3°; O2-C3-C5-C6 -176°; S8-C9-O10-C11 -93°; C9-O10-C11-F12 175°, 0.000
- 2: C1-O2-C3-O4 1°; O2-C3-C5-C6 0°; S8-C9-O10-C11 -93°; C9-O10-C11-F12 -64°, 0.047
- 3: C1-O2-C3-O4 -5°; O2-C3-C5-C6 159°; S8-C9-O10-C11 -98°; C9-O10-C11-F12 178°, 0.123

**COC(=O)[C@H]1CCS[C@@H]1OC(F)(F)F**

- 1: C1-O2-C3-O4 -1°; O2-C3-C5-C6 -168°; S8-C9-O10-C11 141°; C9-O10-C11-F12 -62°, 0.000
- 2: C1-O2-C3-O4 0°; O2-C3-C5-C6 27°; S8-C9-O10-C11 94°; C9-O10-C11-F12 -54°, 0.032
- 3: C1-O2-C3-O4 -1°; O2-C3-C5-C6 35°; S8-C9-O10-C11 139°; C9-O10-C11-F12 59°, 0.049
- 4: C1-O2-C3-O4 0°; O2-C3-C5-C6 83°; S8-C9-O10-C11 88°; C9-O10-C11-F12 -56°, 0.054

**Cc1ccc(CCCc2ccco2)cc1**

- 1: C4-C5-C6-C7 65°; C5-C6-C7-C8 61°; C6-C7-C8-C9 61°; C7-C8-C9-C10 -120°, 0.000
- 2: C4-C5-C6-C7 -97°; C5-C6-C7-C8 180°; C6-C7-C8-C9 59°; C7-C8-C9-C10 -119°, 0.035
- 3: C4-C5-C6-C7 -106°; C5-C6-C7-C8 62°; C6-C7-C8-C9 179°; C7-C8-C9-C10 114°, 0.037
- 4: C4-C5-C6-C7 107°; C5-C6-C7-C8 -62°; C6-C7-C8-C9 -179°; C7-C8-C9-C10 -115°, 0.039
- 5: C4-C5-C6-C7 -79°; C5-C6-C7-C8 -66°; C6-C7-C8-C9 -68°; C7-C8-C9-C10 -96°, 0.041